Bonds broken and formed, calculated (gas phase, 298.15 K, bond dissociation enthalpies in kcal/mol, from a machine-learned potential, ±0.6 kcal/mol)

C#Cc1cccc(C(=O)NCC(F)(F)F)c1 + O (water) -> C#Cc1cccc(O)c1 + O=CNCC(F)(F)F; broken C-C in C#Cc1cccc(C(=O)NCC(F)(F)F)c1 102.2, O-H in O (water) 118.6; formed C-O in C#Cc1cccc(O)c1 111.5, C-H in O=CNCC(F)(F)F 95.2; ΔH 220.8 - 206.7 = 14.1 kcal/mol

C#Cc1cccc(C(=O)NCC2CC2)c1 + S (hydrogen sulfide) -> C#CS (mercaptoacetylene) + O=C(NCC1CC1)c1ccccc1; broken C-C in C#Cc1cccc(C(=O)NCC2CC2)c1 139.7, S-H in S (hydrogen sulfide) 90.9; formed C-S in C#CS (mercaptoacetylene) 107.5, C-H in O=C(NCC1CC1)c1ccccc1 112.7; ΔH 230.6 - 220.2 = 10.4 kcal/mol